Enthalpies of homolysis (calculated, isolated molecules, 298.15 K, from a machine-learned potential, ±0.4 kcal/mol)

O=Cc1ccc(O)s1:

| bond | radicals formed | enthalpy of homolysis (kcal/mol) |
| --- | --- | --- |
| O-H | [O]c1ccc(C=O)s1 + [H] | 73.1 |
| C-H | O=[C]c1ccc(O)s1 + [H] | 90.0 |
| C-C | [CH]=O + Oc1cc[c]s1 | 106.4 |
| C-O | O=Cc1cc[c]s1 + [OH] | 111.9 |
| C-H | O=Cc1[c]cc(O)s1 + [H] | 115.7 |
| C-H | O=Cc1c[c]c(O)s1 + [H] | 116.6 |

Nc1ncno1:

| bond | radicals formed | enthalpy of homolysis (kcal/mol) |
| --- | --- | --- |
| N-H | [NH]c1ncno1 + [H] | 98.2 |
| C-H | Nc1n[c]no1 + [H] | 117.9 |
| C-N | [NH2] + [c]1ncno1 | 118.0 |

C[N+](C)([O-])CCCCl:

| bond | radicals formed | enthalpy of homolysis (kcal/mol) |
| --- | --- | --- |
| C-Cl | [CH2]CC[N+](C)(C)[O-] + [Cl] | 85.3 |
| C-C | [CH2]C[N+](C)(C)[O-] + [CH2]Cl | 88.9 |
| C-C | [CH2][N+](C)(C)[O-] + [CH2]CCl | 90.7 |
| C-H | C[N+](C)([O-])C[CH]CCl + [H] | 97.8 |
| C-H | C[N+](C)([O-])CC[CH]Cl + [H] | 98.1 |
| C-H | C[N+](C)([O-])[CH]CCCl + [H] | 99.5 |
| C-H | [CH2][N+](C)([O-])CCCCl + [H] | 102.0 |

C=C(C)C=CC[SiH3]:

| bond | radicals formed | enthalpy of homolysis (kcal/mol) |
| --- | --- | --- |
| C-Si | [CH2]C=CC(=C)C + [SiH3] | 67.9 |
| C-H | C=C(C)C=C[CH][SiH3] + [H] | 80.8 |
| C-H | [CH2]C(=C)C=CC[SiH3] + [H] | 90.9 |
| C-C | C=[C]C=CC[SiH3] + [CH3] | 91.0 |
| Si-H | C=C(C)C=CC[SiH2] + [H] | 91.9 |
| C-C | [CH]=CC(=C)C + [CH2][SiH3] | 99.5 |
| C-H | C=C(C)[C]=CC[SiH3] + [H] | 104.0 |
| C-H | C=C(C)C=[C]C[SiH3] + [H] | 107.4 |
| C-H | [CH]=C(C)C=CC[SiH3] + [H] | 112.7 |
| C-C | C=[C]C + [CH]=CC[SiH3] | 114.1 |

COCC(C)(C)O:

| bond | radicals formed | enthalpy of homolysis (kcal/mol) |
| --- | --- | --- |
| C-O | [CH3] + CC(C)(O)C[O] | 83.7 |
| C-C | [CH2]OC + C[C](C)O | 84.4 |
| C-C | COC[C](C)O + [CH3] | 86.1 |
| C-O | C[O] + [CH2]C(C)(C)O | 88.1 |
| C-H | [CH2]OCC(C)(C)O + [H] | 96.6 |
| C-H | CO[CH]C(C)(C)O + [H] | 96.6 |
| C-O | COC[C](C)C + [OH] | 98.4 |
| C-H | [CH2]C(C)(O)COC + [H] | 103.2 |
| O-H | COCC(C)(C)[O] + [H] | 107.4 |

OC(S)c1cccs1:

| bond | radicals formed | enthalpy of homolysis (kcal/mol) |
| --- | --- | --- |
| C-S | O[CH]c1cccs1 + [SH] | 58.6 |
| C-O | [OH] + S[CH]c1cccs1 | 77.7 |
| C-H | O[C](S)c1cccs1 + [H] | 79.5 |
| S-H | OC([S])c1cccs1 + [H] | 87.6 |
| C-C | O[CH]S + [c]1cccs1 | 100.3 |
| O-H | [O]C(S)c1cccs1 + [H] | 103.2 |
| C-H | OC(S)c1c[c]cs1 + [H] | 115.5 |
| C-H | OC(S)c1[c]ccs1 + [H] | 115.8 |
| C-H | OC(S)c1cc[c]s1 + [H] | 117.7 |